**Conformers of C[Si](C)(C)CO/C=C\CC#N (computed, isolated molecules, atoms numbered as in the SMILES, hydrogens last, from a machine-learned potential, ±0.4 kJ/mol)**

conformer,shape,ΔE (kJ/mol)
1,C1-Si2-C5-O6 -59°; Si2-C5-O6-C7 -178°; C5-O6-C7-C8 177°; C7-C8-C9-C10 -123°,0.0
2,C1-Si2-C5-O6 59°; Si2-C5-O6-C7 180°; C5-O6-C7-C8 167°; C7-C8-C9-C10 -127°,0.0
3,C1-Si2-C5-O6 -59°; Si2-C5-O6-C7 -177°; C5-O6-C7-C8 -179°; C7-C8-C9-C10 -119°,0.1
4,C1-Si2-C5-O6 63°; Si2-C5-O6-C7 -177°; C5-O6-C7-C8 -177°; C7-C8-C9-C10 -125°,0.2